Geometry (calculated, gas phase, Å, at the energy minimum)

44
C13H21N7O2S
C -0.202 -0.272 1.366
N -1.453 1.320 -1.277
H 1.428 -0.147 -1.699
O -3.802 -2.652 -1.210
H 2.688 -0.975 0.276
H 0.656 -0.780 1.823
C -2.563 -2.244 -0.916
N 5.661 -0.363 2.598
H 0.709 1.654 1.808
H -0.949 -0.508 -2.054
N 5.963 0.893 2.654
S -2.960 -0.456 1.072
H -1.569 -1.001 2.879
H 0.196 -1.489 -0.308
N 3.109 1.013 0.631
C -1.207 -0.100 -1.068
H -3.307 -4.430 -2.164
C 2.421 0.071 0.108
H -3.326 -0.290 -1.238
N 4.554 -0.569 1.839
C 4.181 0.622 1.422
C -1.426 -1.075 1.802
C -0.233 1.133 1.963
H -0.389 1.054 3.040
C -0.295 1.998 -1.835
N 5.036 1.526 1.919
C -2.527 -0.758 -0.666
C 0.968 1.817 -1.003
H -1.705 1.772 -0.404
O -1.613 -2.988 -0.847
H -3.674 -4.573 -0.437
H -1.040 1.745 1.564
H 0.147 3.942 -2.271
C 1.221 0.337 -0.735
H 5.043 2.524 1.805
H -0.127 1.539 -2.822
N -0.630 3.406 -1.907
H -1.419 3.538 -2.526
H -4.989 -4.231 -1.596
C -0.001 -0.424 -0.160
H 1.828 2.239 -1.529
H -1.315 -2.128 1.543
H 0.855 2.378 -0.079
C -3.944 -4.069 -1.361
SMILES: COC(=O)[C@H]1SC[C@H](C)[C@H]2[C@@H]1N[C@@H](N)C[C@H]2/C=N/c1nnn[nH]1